Electron affinities of radicals (computed, gas phase, 298.15 K, from a machine-learned potential, ±0.03 eV):

radical: anion, electron affinity (eV)
- COc1ccc([C](C(N)=O)c2ccccc2)cc1: COc1ccc([C-](C(N)=O)c2ccccc2)cc1, 1.837
- [CH2]S(=O)Cc1ccccc1: [CH2-]S(=O)Cc1ccccc1, 1.862
- Cc1ccc([C](C(N)=O)c2ccccc2)cc1: Cc1ccc([C-](C(N)=O)c2ccccc2)cc1, 1.866
- CS(=O)[CH]c1ccccc1: CS(=O)[CH-]c1ccccc1, 1.901
- [CH2]S(=O)(=O)C(c1ccccc1)[Si](C)(C)C: [CH2-]S(=O)(=O)C(c1ccccc1)[Si](C)(C)C, 2.376
- CS(=O)(=O)[C](c1ccccc1)c1ccc(F)cc1: CS(=O)(=O)[C-](c1ccccc1)c1ccc(F)cc1, 2.416
- C[Si](C)(C)[C](c1ccccc1)S(C)(=O)=O: C[Si](C)(C)[C-](c1ccccc1)S(C)(=O)=O, 2.527
- [CH2]S(=O)(=O)C(c1ccccc1)c1ccc(F)cc1: [CH2-]S(=O)(=O)C(c1ccccc1)c1ccc(F)cc1, 2.573
- CS(=O)(=O)[C](CC(=O)O)c1ccccc1: CS(=O)(=O)[C-](CC(=O)O)c1ccccc1, 2.664
- CS(=O)(=O)C([CH]C(=O)O)c1ccccc1: CS(=O)(=O)C([CH-]C(=O)O)c1ccccc1, 2.701
- [CH2]S(=O)(=O)C(CC(=O)O)c1ccccc1: [CH2-]S(=O)(=O)C(CC(=O)O)c1ccccc1, 2.988
- Cc1ccc(C(C([NH])=O)c2ccccc2)cc1: Cc1ccc(C(C([NH-])=O)c2ccccc2)cc1, 3.181
- COc1ccc(C(C([NH])=O)c2ccccc2)cc1: COc1ccc(C(C([NH-])=O)c2ccccc2)cc1, 3.185
- CS(=O)(=O)C(CC([O])=O)c1ccccc1: CS(=O)(=O)C(CC(=O)[O-])c1ccccc1, 4.054